# Bond strengths (calculated, gas phase, 298.15 K, machine-learned potential, ±0.4 kcal/mol)

## CN=CCO

bond: radicals formed | bond dissociation enthalpy (kcal/mol)
O-H: CN=CC[O] + hydrogen atom, [H] | 108.6
C-H: CN=[C]CO + hydrogen atom, [H] | 98.9
C-H: [CH2]N=CCO + hydrogen atom, [H] | 89.9
C-C: [CH]=NC + [CH2]O | 88.9
C-O: [CH2]C=NC + hydroxyl radical, [OH] | 85.0
C-H: CN=C[CH]O + hydrogen atom, [H] | 79.2
C-N: methyl radical, [CH3] + [N]=CCO | 77.9

## CSC1COC(CN)C1

N-H: CSC1COC(C[NH])C1 + hydrogen atom, [H] | 101.4
C-H: CSC1[CH]C(CN)OC1 + hydrogen atom, [H] | 98.0
C-H: CSC1CO[C](CN)C1 + hydrogen atom, [H] | 94.5
C-H: [CH2]SC1COC(CN)C1 + hydrogen atom, [H] | 93.5
C-H: CSC1[CH]OC(CN)C1 + hydrogen atom, [H] | 92.5
C-H: CS[C]1COC(CN)C1 + hydrogen atom, [H] | 92.5
C-H: CSC1COC([CH]N)C1 + hydrogen atom, [H] | 92.4
C-N: [CH2]C1CC(SC)CO1 + amino radical, [NH2] | 87.7
C-C: CSC1C[CH]OC1 + [CH2]N | 80.3
C-S: methyl radical, [CH3] + NCC1CC([S])CO1 | 73.8
C-S: C[S] + NCC1C[CH]CO1 | 71.5